## Reaction enthalpies from bond strengths (computed, isolated molecules, 298.15 K, bond dissociation enthalpies in kJ/mol, ±2 kJ/mol)

c1cc(-c2ccn[nH]2)ccn1 + F → Fc1ccn[nH]1 + c1ccncc1
Broken: C-C in c1cc(-c2ccn[nH]2)ccn1 521.9, F-H in F 570.3
Formed: C-F in Fc1ccn[nH]1 535.6, C-H in c1ccncc1 468.2
ΔH = 1092.2 - 1003.8 = 88.4 kJ/mol

O=C(C[N+](=O)[O-])NCCO + [H][H] → CCO + NC(=O)C[N+](=O)[O-]
Broken: C-N in O=C(C[N+](=O)[O-])NCCO 421.7, H-H in [H][H] 435.4
Formed: C-H in CCO 426.3, N-H in NC(=O)C[N+](=O)[O-] 481.5
ΔH = 857.1 - 907.8 = -50.7 kJ/mol